# Electron affinities of radicals (computed, gas phase, 298.15 K, ±0.02 eV)

radical                     anion                       electron affinity (eV)
[C]#Cc1ccc(F)cn1            [C-]#Cc1ccc(F)cn1           3.444
[NH]C1CC(=O)N(N)C1          [NH-]C1CC(=O)N(N)C1         1.386
NC1[CH]C(=O)N(N)C1          NC1[CH-]C(=O)N(N)C1         1.832
[NH]N1CC(N)CC1=O            [NH-]N1CC(N)CC1=O           1.028
[O]C(=O)CC(O)C(O)F          O=C([O-])CC(O)C(O)F         4.391
O=C(O)[CH]C(O)C(O)F         O=C(O)[CH-]C(O)C(O)F        2.575
[O]C(F)C(O)CC(=O)O          O=C(O)CC(O)C([O-])F         3.690
COC(=O)c1ccc2c(c1)[N]C=C2F  COC(=O)c1ccc2c(F)c[n-]c2c1  2.826
O=C[CH]OB(O)O               O=C[CH-]OB(O)O              2.321
[O]B(O)OCC=O                O=CCOB([O-])O               3.727